Calculated forces (kJ/mol/Å, ±0.9) and positions (Å), distorted molecules. Atoms in the order of the SMILES, hydrogens last

**CN(CCc1ccccc1)[N+](=O)[O-]**

Energy above the relaxed shape: 47.1 kJ/mol

atom  Fx (kJ/mol/Å)  Fy (kJ/mol/Å)  Fz (kJ/mol/Å)  x (Å)   y (Å)   z (Å)
C1    95.3           138.9          -181.0         -0.116  1.826   1.107
N2    -8.6           -58.9          -3.5           0.477   0.742   1.799
C3    -91.1          82.8           97.2           -0.203  -0.539  1.968
C4    16.4           81.6           -78.0          0.024   -1.580  0.895
C5    -62.1          -95.5          148.7          -0.205  -0.999  -0.502
C6    64.9           -15.3          116.0          0.859   -0.556  -1.260
C7    63.0           82.6           -198.3         0.650   0.057   -2.457
C8    -139.8         -202.5         311.7          -0.618  0.249   -2.997
C9    204.7          -33.7          118.2          -1.723  -0.264  -2.239
C10   68.2           168.8          -277.5         -1.509  -0.897  -0.960
N11   48.8           196.2          -9.0           1.819   0.705   1.793
O12   -49.1          -38.2          -10.7          2.423   1.726   1.433
O13   74.3           -164.9         47.8           2.348   -0.282  2.224
H14   23.1           -19.0          14.9           0.127   2.797   1.534
H15   -160.0         -38.6          23.6           -1.154  1.731   1.125
H16   -2.7           -9.7           86.5           0.165   1.864   0.020
H17   78.3           -46.6          -9.1           -1.277  -0.231  2.035
H18   -17.1          -17.6          -23.6          0.103   -0.904  2.954
H19   -30.5          -52.2          3.4            -0.668  -2.376  1.090
H20   29.3           -22.6          -5.8           1.031   -1.949  0.995
H21   -24.1          1.1            -46.3          1.854   -0.648  -0.810
H22   -22.7          -1.8           37.8           1.505   0.373   -3.065
H23   -4.6           89.1           -169.9         -0.816  0.658   -3.922
H24   -93.8          23.7           -53.2          -2.714  -0.218  -2.589
H25   -60.3          -47.5          60.2           -2.357  -1.198  -0.408

**CSc1ccc(C(=O)O)s1**

Energy above the relaxed shape: 21.0 kJ/mol

atom  Fx (kJ/mol/Å)  Fy (kJ/mol/Å)  Fz (kJ/mol/Å)  x (Å)   y (Å)   z (Å)
C1    44.1           150.7          -108.0         3.074   1.101   0.502
S2    -66.5          -0.3           18.1           2.036   0.657   1.870
C3    18.4           -89.9          -37.4          0.532   0.357   1.003
C4    154.9          82.5           134.8          -0.582  1.153   0.842
C5    67.2           -223.3         -76.3          -1.601  0.578   0.137
C6    51.7           13.9           18.7           -1.293  -0.704  -0.297
C7    -91.9          88.5           -18.1          -2.158  -1.556  -1.119
O8    81.7           -33.2          32.7           -3.266  -1.227  -1.509
O9    -38.3          -92.8          -55.7          -1.588  -2.722  -1.415
S10   -76.1          91.5           19.8           0.309   -1.186  0.202
H11   -1.3           -25.3          0.5            3.177   0.308   -0.227
H12   -20.9          -21.8          7.6            4.065   1.361   0.889
H13   12.9           -90.2          64.0           2.715   2.021   -0.044
H14   -9.4           19.8           -4.0           -0.609  2.123   1.305
H15   -178.3         88.0           -39.8          -2.503  1.014   -0.096
H16   51.9           41.9           43.1           -2.237  -3.220  -1.960

**N#CC(=S)CCCO**

Energy above the relaxed shape: 989.4 kJ/mol

atom  Fx (kJ/mol/Å)  Fy (kJ/mol/Å)  Fz (kJ/mol/Å)  x (Å)   y (Å)   z (Å)
N1    -1690.5        -338.5         -2443.6        -1.371  1.270   -2.652
C2    1723.1         370.0          2616.3         -0.799  1.377   -1.840
C3    -2247.7        -1794.9        -44.5          -0.005  1.712   -0.512
S4    2216.8         1692.3         34.8           1.042   2.493   -0.495
C5    -482.0         -26.9          24.7           -0.529  0.836   0.691
C6    1058.9         806.2          -753.2         -0.766  -0.820  0.286
C7    -1014.3        -710.1         1195.8         0.815   -1.270  0.067
O8    -161.8         156.4          -154.8         1.372   -1.335  1.418
H9    282.0          -5.3           -128.8         -1.734  1.095   0.997
H10   32.2           -86.1          -159.2         -0.086  1.118   1.700
H11   -107.1         0.5            -155.0         -1.254  -0.888  -0.625
H12   -558.5         -459.3         955.3          -1.219  -1.076  1.003
H13   514.8          568.7          -897.7         1.117   -0.873  -0.668
H14   100.0          -131.7         -129.9         0.487   -2.275  -0.048
H15   334.0          -41.6          39.8           2.233   -1.418  1.131